**Calculated acidities (gas phase, 298.15 K, ±2 kJ/mol)**

**COC(=O)c1cc(C(N)=O)no1**

| ion formed | atom | deprotonation enthalpy (kJ/mol) |
| --- | --- | --- |
| COC(=O)c1cc(C([NH-])=O)no1 | N | 1466.0 |

**COC(=O)c1cc(CO)no1**

| ion formed | atom | deprotonation enthalpy (kJ/mol) |
| --- | --- | --- |
| COC(=O)c1cc(C[O-])no1 | O | 1513.9 |